# Bonds broken and formed (computed, gas phase, 298.15 K, bond dissociation enthalpies in kcal/mol, from a machine-learned potential, ±0.5 kcal/mol)

CCN=CCS + OO (hydrogen peroxide) → CCN=C(O)CS + O (water): ΔH -75.8 kcal/mol
  broken: C-H in CCN=CCS 98.3, O-O in OO (hydrogen peroxide) 50.1
  formed: C-O in CCN=C(O)CS 105.6, H-O in O (water) 118.6